**Conformers, computed (gas phase, atoms numbered as in the SMILES, hydrogens last, ±0.4 kJ/mol)**

CCC[C@@](C)(CC(N)=O)c1cccc(CC)n1:

conformer: shape | ΔE (kJ/mol)
1: C1-C2-C3-C4 -180°; C2-C3-C4-C5 -58°; C3-C4-C6-C7 176°; C4-C6-C7-N8 -96°; C6-C7-N8-H30 171° | 0.0
2: C1-C2-C3-C4 -179°; C2-C3-C4-C5 -59°; C3-C4-C6-C7 173°; C4-C6-C7-N8 -100°; C6-C7-N8-H30 170° | 0.6
3: C1-C2-C3-C4 178°; C2-C3-C4-C5 163°; C3-C4-C6-C7 47°; C4-C6-C7-N8 86°; C6-C7-N8-H30 -16°; hydrogen bond N8-H···N17 2.08 Å | 1.7
4: C1-C2-C3-C4 171°; C2-C3-C4-C5 162°; C3-C4-C6-C7 46°; C4-C6-C7-N8 89°; C6-C7-N8-H30 -172°; hydrogen bond N8-H···N17 2.10 Å | 2.2
5: C1-C2-C3-C4 -66°; C2-C3-C4-C5 -170°; C3-C4-C6-C7 -155°; C4-C6-C7-N8 -85°; C6-C7-N8-H30 173°; hydrogen bond N8-H···N17 2.06 Å | 2.5

CCC[C@@](C)(CC)c1nsnc1NC(=O)CC(=O)OC:

1: C1-C2-C3-C4 177°; C2-C3-C4-C5 64°; C3-C4-C6-C7 175°; C3-C4-C8-N9 119°; N11-C12-N13-C14 -87°; hydrogen bond N13-H···O18 1.92 Å | 0.0
2: C1-C2-C3-C4 -180°; C2-C3-C4-C5 -54°; C3-C4-C6-C7 178°; C3-C4-C8-N9 -78°; N11-C12-N13-C14 112°; hydrogen bond N13-H···O18 1.94 Å | 5.6
3: C1-C2-C3-C4 178°; C2-C3-C4-C5 66°; C3-C4-C6-C7 173°; C3-C4-C8-N9 116°; N11-C12-N13-C14 -88° | 7.9
4: C1-C2-C3-C4 -176°; C2-C3-C4-C5 76°; C3-C4-C6-C7 -178°; C3-C4-C8-N9 125°; N11-C12-N13-C14 -1° | 8.4
5: C1-C2-C3-C4 67°; C2-C3-C4-C5 -82°; C3-C4-C6-C7 166°; C3-C4-C8-N9 113°; N11-C12-N13-C14 5°; hydrogen bond N13-H···O18 1.92 Å | 18.2